Torsional profiles of O=C1C[C@@H](C(F)(F)F)N1, computed (isolated molecules, the rest relaxed at each angle, atoms numbered as in the SMILES, hydrogens last, ±0.004 eV)

| C3-C4-C5-F6 angle (degrees) | relative energy (eV) |
| --- | --- |
| 0 | 0.154 |
| 15 | 0.085 |
| 30 | 0.023 |
| 45 | 0.000 |
| 60 | 0.025 |
| 75 | 0.085 |
| 90 | 0.152 |
| 105 | 0.185 |
| 120 | 0.158 |
| 135 | 0.087 |
| 150 | 0.024 |
| 165 | 0.000 |
| 180 | 0.023 |
| 195 | 0.082 |
| 210 | 0.151 |
| 225 | 0.185 |
| 240 | 0.154 |
| 255 | 0.082 |
| 270 | 0.021 |
| 285 | 0.000 |
| 300 | 0.026 |
| 315 | 0.088 |
| 330 | 0.156 |
| 345 | 0.185 |